Vibrations, computed (gas phase, harmonic):

**CC(C)(CCCO)[C@H]1CCC[C@H]2CNCC[C@H]2C1, C16H31NO**

Frequencies (harmonic, cm-1): 31, 38, 58, 91, 101, 131, 153, 167, 184, 201, 214, 229, 247, 261, 280, 289, 300, 308, 334, 355, 377, 405, 419, 430, 454, 460, 506, 513, 516, 552, 599, 658, 753, 764, 787, 797, 839, 855, 873, 879, 886, 899, 916, 935, 943, 950, 960, 976, 996, 1005, 1015, 1024, 1052, 1066, 1076, 1081, 1094, 1104, 1108, 1115, 1135, 1145, 1168, 1171, 1178, 1207, 1223, 1234, 1246, 1253, 1257, 1270, 1276, 1294, 1308, 1321, 1332, 1337, 1337, 1347, 1354, 1359, 1368, 1377, 1388, 1389, 1392, 1396, 1402, 1403, 1408, 1414, 1419, 1421, 1424, 1477, 1479, 1484, 1488, 1491, 1492, 1494, 1498, 1498, 1500, 1510, 1510, 1515, 1517, 1522, 2986, 3002, 3005, 3007, 3007, 3010, 3012, 3014, 3019, 3021, 3023, 3026, 3028, 3032, 3036, 3049, 3053, 3056, 3063, 3074, 3080, 3085, 3086, 3088, 3098, 3102, 3105, 3112, 3117, 3497, 3852
Zero-point energy: 12.447 eV
Entropy at 298.15 K (vibrations below 60 cm^-1 counted as 60): 576.1 J/(mol K)
Rotational constants (GHz): 0.748, 0.210, 0.188

**CC(C)(CCCO)[C@H]1CCC[C@@H]2CNCC[C@@H]2C1, C16H31NO**

Frequencies (harmonic, cm-1): 28, 44, 58, 95, 122, 143, 156, 182, 198, 217, 222, 239, 249, 268, 273, 279, 296, 319, 337, 350, 357, 400, 422, 427, 446, 454, 490, 518, 526, 585, 617, 645, 713, 762, 767, 812, 842, 853, 868, 890, 893, 903, 914, 932, 946, 956, 973, 981, 991, 1010, 1015, 1039, 1048, 1062, 1074, 1087, 1099, 1108, 1110, 1134, 1145, 1162, 1170, 1178, 1186, 1202, 1204, 1228, 1244, 1256, 1257, 1277, 1287, 1293, 1298, 1302, 1315, 1334, 1342, 1345, 1349, 1354, 1366, 1371, 1374, 1389, 1396, 1400, 1405, 1412, 1416, 1421, 1424, 1429, 1452, 1480, 1482, 1486, 1488, 1492, 1494, 1498, 1502, 1505, 1508, 1512, 1514, 1519, 1522, 1527, 2926, 2930, 2975, 3000, 3001, 3010, 3011, 3016, 3025, 3026, 3028, 3032, 3032, 3035, 3037, 3050, 3061, 3068, 3074, 3078, 3080, 3084, 3087, 3091, 3096, 3099, 3099, 3110, 3116, 3541, 3860
Zero-point energy: 12.456 eV
Entropy at 298.15 K (vibrations below 60 cm^-1 counted as 60): 571.0 J/(mol K)
Rotational constants (GHz): 0.592, 0.263, 0.209

**C=C(CO/C=C/COC)P(C)C, C9H17O2P**

Frequencies (harmonic, cm-1): 30, 36, 59, 78, 102, 112, 133, 169, 191, 207, 218, 231, 251, 277, 300, 339, 378, 387, 413, 505, 560, 604, 684, 694, 724, 741, 819, 831, 888, 924, 942, 964, 967, 969, 974, 987, 1021, 1038, 1115, 1163, 1185, 1208, 1237, 1240, 1282, 1298, 1311, 1324, 1327, 1371, 1396, 1404, 1450, 1464, 1473, 1476, 1480, 1485, 1496, 1500, 1514, 1520, 1660, 1701, 2989, 2996, 3006, 3031, 3038, 3052, 3060, 3094, 3120, 3124, 3124, 3128, 3142, 3144, 3184, 3197, 3221
Zero-point energy: 6.724 eV
Entropy at 298.15 K (vibrations below 60 cm^-1 counted as 60): 522.3 J/(mol K)
Rotational constants (GHz): 1.711, 0.302, 0.287

**CO/C=C\C=N\c1ccc(N)cc1, C10H12N2O**

Frequencies (harmonic, cm-1): 31, 40, 54, 87, 140, 170, 189, 214, 260, 290, 342, 361, 395, 422, 451, 496, 542, 569, 648, 652, 704, 739, 787, 810, 822, 847, 872, 940, 946, 967, 968, 999, 1029, 1092, 1142, 1147, 1178, 1184, 1186, 1218, 1244, 1291, 1302, 1315, 1350, 1359, 1440, 1470, 1491, 1507, 1513, 1548, 1628, 1645, 1656, 1671, 1698, 3028, 3068, 3099, 3159, 3164, 3168, 3172, 3190, 3202, 3219, 3562, 3664
Zero-point energy: 5.564 eV
Entropy at 298.15 K (vibrations below 60 cm^-1 counted as 60): 473.8 J/(mol K)
Rotational constants (GHz): 2.350, 0.280, 0.256